## Vibrations, computed (isolated molecules, harmonic)

### O=C(O[C@H]1CCCCCN1)c1cccs1, C11H15NO2S

Vibrational wavenumbers, cm⁻¹: 34, 40, 64, 94, 124, 163, 203, 218, 229, 262, 314, 326, 382, 414, 460, 466, 513, 555, 574, 621, 669, 693, 729, 756, 772, 776, 812, 839, 864, 870, 872, 880, 904, 915, 930, 993, 1019, 1049, 1057, 1068, 1096, 1110, 1128, 1145, 1202, 1243, 1252, 1256, 1261, 1297, 1325, 1333, 1358, 1377, 1389, 1389, 1399, 1404, 1408, 1438, 1462, 1480, 1489, 1492, 1497, 1512, 1523, 1564, 1744, 3000, 3013, 3029, 3039, 3047, 3066, 3080, 3086, 3088, 3091, 3112, 3221, 3236, 3251, 3599
Zero-point energy: 6.822 eV
Entropy at 298.15 K (vibrations below 60 cm^-1 counted as 60): 490.1 J/(mol K)
Rotational constants (GHz): 1.464, 0.241, 0.231

### CO[C@H]1CC[C@H](Br)C[C@H](NC(C)=O)CC1, C11H20BrNO2

Vibrational wavenumbers, cm⁻¹: 41, 43, 50, 57, 72, 99, 112, 153, 172, 191, 218, 229, 237, 281, 297, 348, 362, 369, 377, 406, 428, 464, 470, 556, 605, 636, 659, 694, 767, 811, 853, 858, 916, 949, 978, 993, 1001, 1022, 1036, 1059, 1072, 1120, 1126, 1133, 1140, 1155, 1160, 1183, 1197, 1211, 1224, 1244, 1256, 1269, 1283, 1314, 1331, 1345, 1353, 1371, 1385, 1400, 1401, 1406, 1410, 1414, 1418, 1478, 1479, 1480, 1491, 1495, 1496, 1501, 1510, 1516, 1521, 1544, 1742, 2953, 2999, 3022, 3031, 3046, 3050, 3050, 3056, 3058, 3064, 3088, 3093, 3099, 3102, 3113, 3137, 3138, 3139, 3153, 3649
Zero-point energy: 8.337 eV
Entropy at 298.15 K (vibrations below 60 cm^-1 counted as 60): 558.7 J/(mol K)
Rotational constants (GHz): 0.411, 0.302, 0.191

### CC(=O)[C@H]1CS[C@H](C[C@H]2CCC[C@H](Oc3ncno3)C2)N1C, C15H23N3O3S

Vibrational wavenumbers, cm⁻¹: 23, 32, 41, 55, 63, 69, 81, 102, 104, 132, 172, 178, 201, 217, 226, 261, 268, 287, 290, 304, 336, 343, 373, 417, 436, 458, 489, 497, 539, 551, 570, 594, 628, 636, 648, 739, 758, 774, 780, 796, 806, 847, 860, 880, 893, 905, 924, 928, 930, 949, 968, 971, 987, 992, 1014, 1041, 1043, 1051, 1065, 1077, 1082, 1113, 1121, 1132, 1153, 1164, 1172, 1189, 1210, 1212, 1216, 1232, 1235, 1243, 1272, 1281, 1294, 1301, 1308, 1340, 1344, 1349, 1368, 1372, 1376, 1378, 1388, 1394, 1399, 1417, 1418, 1427, 1463, 1474, 1478, 1489, 1493, 1494, 1497, 1498, 1505, 1518, 1524, 1572, 1634, 1775, 3003, 3022, 3027, 3036, 3037, 3040, 3044, 3046, 3052, 3067, 3072, 3079, 3086, 3090, 3090, 3096, 3101, 3114, 3118, 3127, 3142, 3165, 3266
Zero-point energy: 10.342 eV
Entropy at 298.15 K (vibrations below 60 cm^-1 counted as 60): 635.2 J/(mol K)
Rotational constants (GHz): 0.358, 0.168, 0.140